# Conformers of O=C(CS)C(=O)CC(F)(F)F (computed, isolated molecules, atoms numbered as in the SMILES, hydrogens last, from a machine-learned potential, ±0.1 kcal/mol)

conformer	shape	energy above the lowest (kcal/mol)
1	O1-C2-C3-S4 -107°; C2-C3-S4-H14 -80°; O1-C2-C5-O6 -168°; C2-C5-C7-C8 178°; C5-C7-C8-F9 -179°	0.00
2	O1-C2-C3-S4 103°; C2-C3-S4-H14 78°; O1-C2-C5-O6 -180°; C2-C5-C7-C8 96°; C5-C7-C8-F9 -176°	0.58
3	O1-C2-C3-S4 -18°; C2-C3-S4-H14 35°; O1-C2-C5-O6 -180°; C2-C5-C7-C8 -179°; C5-C7-C8-F9 180°	1.16
4	O1-C2-C3-S4 -15°; C2-C3-S4-H14 33°; O1-C2-C5-O6 163°; C2-C5-C7-C8 -89°; C5-C7-C8-F9 57°	1.26